# Geometry (calculated, gas phase, Å, at the energy minimum)

## C#CCNS(=O)(=O)COC, C5H9NO3S

Rotational constants (GHz): 1.479, 1.032, 0.723

19
C#CCNS(=O)(=O)COC C5H9NO3S
C 1.0791 0.4854 -0.2329
C -0.0816 -1.9792 2.3897
S -0.4729 1.3897 -0.2769
O -0.3655 2.4316 0.6935
C 1.4355 -0.4098 -2.3845
H 0.7595 0.2866 -2.8760
O 1.0395 -0.6489 -1.0358
H 1.8471 1.2039 -0.5323
H 1.2317 0.1837 0.8016
H 0.5578 -2.7807 2.6657
C -1.7009 0.0193 1.6701
H 1.4071 -1.3723 -2.8845
H 2.4541 -0.0173 -2.4118
O -0.7822 1.6532 -1.6447
H -2.7318 -0.2511 1.8903
N -1.6237 0.3592 0.2519
C -0.8109 -1.0719 2.0799
H -1.7668 -0.4061 -0.3929
H -1.4752 0.9247 2.2296

## C#CCNS(=O)(=O)COC(C)=O, C6H9NO4S

Rotational constants (GHz): 1.186, 0.680, 0.530

21
C#CCNS(=O)(=O)COC(C)=O C6H9NO4S
H 1.3042 3.5140 1.0524
H -1.7741 0.1896 1.5732
H -1.2981 -0.0334 -0.1439
H -0.0450 -3.3045 0.2197
O 1.3343 -0.0187 2.0057
H -0.1246 4.0612 0.1835
O 0.7831 1.2253 -0.8674
C -0.9760 0.2880 0.8450
C 0.7530 3.4236 0.1178
N 1.0076 -1.5310 0.0933
C -0.7722 -2.2522 -1.4521
C 0.3479 1.9962 -0.0493
H -2.4531 -1.6322 -2.8411
C -1.6664 -1.9178 -2.1874
H 1.3762 -0.8221 -0.5306
S 0.3353 -0.8353 1.4047
H 1.3835 3.7195 -0.7122
O -0.5807 1.6445 0.8635
O -0.3351 -1.8767 2.1158
C 0.3258 -2.6451 -0.5607
H 1.0746 -3.1928 -1.1299

## C#CCNS(=O)(=O)CS, C4H7NO2S2

Rotational constants (GHz): 1.416, 1.177, 0.771

16
C#CCNS(=O)(=O)CS C4H7NO2S2
O 2.3549 1.0267 0.8400
C -2.1640 -1.0718 -1.3249
C -0.1452 -1.7920 0.2710
S 1.0534 0.4762 1.0245
C -1.2640 -1.4069 -0.5970
H -1.0866 1.1370 0.2896
N 1.0187 -0.9148 0.1736
H -2.9605 -0.7874 -1.9674
H 1.3965 -0.7920 -0.7562
H -0.4586 -1.7982 1.3129
S 0.2860 1.9166 -1.4756
C -0.1005 1.5942 0.2491
H 0.1792 -2.8001 0.0202
H -0.0908 2.4991 0.8529
H 1.4518 2.5267 -1.2326
O 0.5296 0.1868 2.3199

## C#CCNS(=O)(=O)CSC, C5H9NO2S2

Rotational constants (GHz): 1.226, 0.944, 0.624

19
C#CCNS(=O)(=O)CSC C5H9NO2S2
C -0.7701 0.3156 0.8467
H -0.5530 -1.2269 3.3461
H 2.1760 3.2138 -0.2890
H 1.0746 -1.9055 3.1774
S -1.1759 -0.6771 -0.5824
O -2.2858 -0.0469 -1.2216
C 0.2021 -1.5512 2.6339
H -1.6195 0.2292 1.5244
N 0.0910 -0.5659 -1.6079
C 0.3272 0.6863 -2.3230
H -0.1855 -2.3410 1.9986
C 1.0455 1.6991 -1.5409
H 0.9161 -1.0014 -1.2164
O -1.2259 -2.0389 -0.1607
H -0.6796 1.3448 0.5063
H -0.6423 1.0662 -2.6382
C 1.6450 2.5032 -0.8731
S 0.7653 -0.1546 1.6411
H 0.8950 0.4511 -3.2212

## C#CCNS(=O)(=O)Cc1ccccc1, C10H11NO2S

Rotational constants (GHz): 0.763, 0.569, 0.389

25
C#CCNS(=O)(=O)Cc1ccccc1 C10H11NO2S
O 2.6452 2.5782 0.3185
H 2.2540 -4.0153 1.7005
H -1.9144 2.1634 -0.1796
N 1.8528 0.2975 0.7999
H -1.2272 -2.4594 -1.7903
O 0.4550 2.2674 1.4676
S 1.4285 1.8540 0.5056
C -1.3834 -1.4482 -1.4429
H -3.4273 -1.7831 -0.8788
H 1.0258 -0.1041 2.7196
C -2.6184 -1.0681 -0.9291
C -0.3442 -0.5269 -1.5072
C -1.7724 1.1557 -0.5455
H 0.2875 2.7709 -1.2758
C 0.6111 1.7498 -1.0746
H -3.7700 0.5349 -0.0825
C 1.0161 -0.5010 1.7040
C 1.4862 -1.8835 1.6999
C 1.8987 -3.0148 1.7003
C -2.8117 0.2355 -0.4824
H -0.0102 -0.4599 1.3431
H 1.3814 1.4687 -1.7892
C -0.5314 0.7796 -1.0586
H 2.8466 0.2335 0.9704
H 0.6216 -0.8248 -1.8930

## C#CCS(=O)(=O)NCBr, C4H6BrNO2S

Rotational constants (GHz): 1.443, 0.688, 0.538

15
C#CCS(=O)(=O)NCBr C4H6BrNO2S
O -1.7426 1.6049 -0.0538
Br 0.3357 -0.8210 -2.5460
H -0.5640 -1.4956 0.4354
H -1.9253 -0.0840 -1.7763
C 1.7348 0.2458 0.8638
H 3.1871 -1.3142 1.6322
O -1.0481 0.4928 2.0706
C 0.7808 1.2206 0.3675
H 0.8736 2.1799 0.8767
S -0.9077 0.7087 0.6735
H 0.8757 1.3683 -0.7070
C -1.2984 -0.8929 -1.4254
N -1.0735 -0.7610 -0.0342
C 2.4991 -0.5912 1.2696
H -1.7272 -1.8612 -1.6464